## Bonds broken and formed, computed (gas phase, 298.15 K, bond dissociation enthalpies in kJ/mol, from a machine-learned potential, ±3 kJ/mol)

NCc1ccc2ccc([N+](=O)[O-])cc2n1 + hydrogen chloride (Cl) -> NCc1ccc2cc(Cl)c([N+](=O)[O-])cc2n1 + hydrogen ([H][H]); broken C-H in NCc1ccc2ccc([N+](=O)[O-])cc2n1 485, Cl-H in hydrogen chloride (Cl) 431; formed C-Cl in NCc1ccc2cc(Cl)c([N+](=O)[O-])cc2n1 387, H-H in hydrogen ([H][H]) 435; ΔH 916 - 822 = 94 kJ/mol

NCc1ccc2ccc([N+](=O)[O-])nc2c1 + chlorine (ClCl) -> NCc1ccc2cc(Cl)c([N+](=O)[O-])nc2c1 + hydrogen chloride (Cl); broken C-H in NCc1ccc2ccc([N+](=O)[O-])nc2c1 483, Cl-Cl in chlorine (ClCl) 242; formed C-Cl in NCc1ccc2cc(Cl)c([N+](=O)[O-])nc2c1 391, H-Cl in hydrogen chloride (Cl) 431; ΔH 725 - 822 = -97 kJ/mol